# Geometry (computed, gas phase, Å, at the energy minimum)

32
C9H14N4O5
C -0.34 -0.16 1.94
H -0.41 -1.29 -4.24
H -1.94 4.40 1.95
C -1.47 3.61 1.38
C -0.52 0.18 -1.94
N -0.24 2.64 -0.05
H 2.36 0.40 3.57
N -0.93 1.77 0.66
H -1.36 -0.49 -2.12
O -1.00 -0.87 2.65
C 0.12 -0.10 -0.58
N -1.71 2.33 1.58
C 1.37 -0.05 3.51
C 0.50 -1.57 -0.41
C 0.46 -1.19 -3.59
H 1.13 -1.69 0.48
O -2.09 -0.23 0.33
O 0.48 0.04 -2.94
O 0.87 0.31 2.21
C 1.24 -2.17 -1.59
H -2.44 -0.50 1.19
H 1.38 -1.21 -4.18
N -0.57 3.83 0.40
C -0.83 0.30 0.56
H 2.13 -1.59 -1.84
H -0.87 1.21 -1.99
H 0.72 0.34 4.28
H 1.43 -1.13 3.59
O 0.38 -2.28 -2.72
H 1.01 0.52 -0.51
H -0.40 -2.17 -0.25
H 1.56 -3.18 -1.35
SMILES: COC(=O)[C@](O)([C@H]1CCOCOC1)n1ncnn1

32
C9H14N4O5
H 1.68 0.20 3.58
N -1.69 -2.05 -1.24
N -2.39 -0.15 -2.15
C 1.08 -0.94 -0.21
C 0.19 2.87 -1.79
H -2.77 0.93 0.88
H -3.26 -1.12 -3.81
H 3.76 -0.97 0.39
C 3.01 -1.32 1.10
H 1.63 -0.03 -0.44
C 0.29 0.16 1.95
N -2.30 -2.36 -2.35
H 0.51 1.19 1.66
O -1.73 2.38 -0.03
H -0.55 0.19 2.64
H -0.48 -1.63 1.04
O 1.91 -1.89 0.45
C -1.32 0.02 0.05
H 3.41 -2.13 1.72
C -0.11 -0.65 0.71
O -0.05 1.55 -1.27
C -1.06 1.46 -0.43
O 2.68 -0.20 1.87
H 0.75 -1.40 -1.13
C 1.51 -0.38 2.67
O -2.37 0.05 0.95
C -2.72 -1.19 -2.89
H 1.00 2.77 -2.49
H 1.39 -1.43 2.94
N -1.74 -0.73 -1.15
H -0.71 3.24 -2.28
H 0.46 3.54 -0.97
SMILES: COC(=O)[C@](O)([C@@H]1CCOCOC1)n1ncnn1

14
C4H5F3NP
F -1.14 -0.50 1.32
H 1.38 0.05 0.94
H -0.33 -1.06 -2.55
C -0.21 -0.92 -1.48
H -0.67 1.48 -1.34
P 0.54 0.77 -1.22
C 0.68 0.83 0.62
C -0.57 0.71 1.45
N 1.44 -2.69 -0.50
H -1.18 -1.03 -1.00
F -1.49 1.62 1.11
H 1.14 1.79 0.87
C 0.70 -1.94 -0.96
F -0.31 0.88 2.75
SMILES: N#CC[P@H]CC(F)(F)F

23
C11H9NO2
C 0.90 1.34 4.00
O -1.66 -1.13 -0.75
C 2.06 1.81 -1.71
H 0.05 0.09 -2.25
H 3.21 2.89 -0.32
C 0.76 1.11 2.83
H -3.93 -2.45 -0.56
C 0.18 0.28 -1.19
H -1.09 -0.54 1.84
C -0.47 -0.08 1.08
H -3.12 -4.04 -0.47
C -0.64 -0.33 -0.27
O -1.13 -2.84 0.63
H -2.95 -3.00 -1.91
C -1.84 -2.37 -0.21
C 3.03 2.66 -1.36
H 3.66 3.12 -2.11
C 1.17 1.15 -0.74
C -3.04 -3.02 -0.83
C 0.55 0.81 1.44
N 1.36 1.41 0.56
H 1.05 1.55 5.03
H 1.88 1.58 -2.75
SMILES: C#Cc1cc(OC(C)=O)cc(C=C)n1

27
C10H16O
C 0.45 -0.10 1.61
C -0.69 0.25 2.56
H -0.68 1.94 0.44
C -1.80 -2.28 -2.37
H -1.01 1.29 2.44
C 1.65 0.80 1.87
C 0.55 -1.02 -2.20
H -0.37 0.14 3.60
H 1.40 1.84 1.69
H 1.97 0.71 2.91
C -1.36 1.37 -1.44
C -0.73 -1.71 -2.32
H 0.74 -1.14 1.83
H -2.31 0.88 -1.17
C 0.99 -0.84 -0.74
H 2.50 0.54 1.23
H 0.61 1.80 -0.76
H 1.31 -1.59 -2.74
H -2.73 -2.78 -2.44
H -1.56 -0.39 2.40
H 1.17 -1.82 -0.31
H 1.94 -0.30 -0.75
O -1.22 1.90 -2.52
H -0.96 -0.66 0.11
C -0.30 1.32 -0.38
H 0.47 -0.05 -2.70
C -0.02 -0.10 0.14
SMILES: C#CCC[C@H](CC=O)C(C)C

21
C7H9NO4
N -0.64 -0.17 0.59
H 2.01 -0.25 0.78
O -1.74 1.64 1.40
C 0.66 -1.40 -1.79
H -3.49 -0.29 1.98
C 0.53 0.10 -1.62
O 2.51 1.04 -0.76
O 2.44 0.79 -2.98
H -0.16 1.60 -0.26
H -0.51 -1.17 0.62
H 0.83 -1.73 -2.83
O 0.61 -2.19 -0.88
H -2.24 -1.56 1.98
C -1.59 0.43 1.37
C 1.92 0.68 -1.92
C 0.26 0.60 -0.21
C 1.68 0.71 0.37
H 1.78 1.49 1.11
H -0.16 0.47 -2.38
C -2.44 -0.51 2.19
H -2.26 -0.30 3.24
SMILES: CC(=O)N[C@H]1COC(=O)[C@H]1C=O